# Effects of one substituent, calculated (isolated molecules, 298.15 K, machine-learned potential, ±0.02 eV)

## Bond dissociation enthalpy

substituent: molecule; product; bond dissociation enthalpy (eV)
- tert-butyl: COC(=O)COC(=O)NCC(C)(C)C; COC(=O)COC(=O)[N]CC(C)(C)C + [H]; 4.645
- aminomethyl: COC(=O)COC(=O)NCCN; COC(=O)COC(=O)[N]CCN + [H]; 4.713
- fluoro: COC(=O)COC(=O)NCF; COC(=O)COC(=O)[N]CF + [H]; 4.732
- hydroxy: COC(=O)COC(=O)NCO; COC(=O)COC(=O)[N]CO + [H]; 4.769
- methoxycarbonyl: COC(=O)CNC(=O)OCC(=O)OC; COC(=O)C[N]C(=O)OCC(=O)OC + [H]; 4.764

- nitro: O=CCCCC[N+](=O)[O-]; O=CC[CH]CC[N+](=O)[O-] + [H]; 4.313
- isopropyl: CC(C)CCCCC=O; CC(C)CC[CH]CC=O + [H]; 4.298
- acetamido: CC(=O)NCCCCC=O; CC(=O)NCC[CH]CC=O + [H]; 4.230
- dimethylamino: CN(C)CCCCC=O; CN(C)CC[CH]CC=O + [H]; 4.273
- aminomethyl: NCCCCCC=O; NCCC[CH]CC=O + [H]; 4.267

## Proton affinity

substituent: molecule; product; proton affinity (eV)
- amino: CC(=O)c1ccc2nc(N)[nH]c2c1; CC(=O)c1ccc2[nH+]c(N)[nH]c2c1; 9.911
- vinyl: C=Cc1nc2ccc(C(C)=O)cc2[nH]1; C=Cc1[nH]c2cc(C(C)=O)ccc2[nH+]1; 9.860
- acetoxy: CC(=O)Oc1nc2ccc(C(C)=O)cc2[nH]1; CC(=O)Oc1[nH]c2cc(C(C)=O)ccc2[nH+]1; 9.799
- isopropyl: CC(=O)c1ccc2nc(C(C)C)[nH]c2c1; CC(=O)c1ccc2[nH+]c(C(C)C)[nH]c2c1; 10.010
- trifluoromethyl: CC(=O)c1ccc2nc(C(F)(F)F)[nH]c2c1; CC(=O)c1ccc2[nH+]c(C(F)(F)F)[nH]c2c1; 9.300